Tautomers, calculated (gas phase, 298.15 K, from a machine-learned potential, ±2 kJ/mol)

| tautomer A | tautomer B | ΔH (A to B) (kJ/mol) | ΔG (A to B) (kJ/mol) |
| --- | --- | --- | --- |
| N#Cc1ccc(-c2cc[nH]n2)cc1 | N#Cc1ccc(-c2ccn[nH]2)cc1 | 8.1 | 7.5 |
| N#Cc1cc[nH]n1 | N#Cc1ccn[nH]1 | 3.8 | 3.5 |
| N=C(O)C1C=C(Cc2ccccc2)N=N1 | NC(=O)c1cc(Cc2ccccc2)n[nH]1 | -172.5 | -174.2 |
| N=C(O)c1cc(Cc2ccccc2)[nH]n1 | NC(=O)c1cc(Cc2ccccc2)n[nH]1 | -47.7 | -51.5 |
| NC(=O)C1C=C(Cc2ccccc2)N=N1 | NC(=O)c1cc(Cc2ccccc2)n[nH]1 | -115.3 | -116.1 |
| NC(O)=C1C=C(Cc2ccccc2)N=N1 | NC(=O)c1cc(Cc2ccccc2)n[nH]1 | -104.8 | -107.0 |
| NC(=O)c1cc(=O)[nH][nH]1 | NC(=O)c1cc(O)[nH]n1 | -26.5 | -28.5 |
| N=C(O)c1cc(O)n[nH]1 | NC(=O)c1cc(O)[nH]n1 | -42.6 | -45.8 |
| NC(=O)C1=NN=C(O)C1 | NC(=O)c1cc(O)[nH]n1 | -48.5 | -49.7 |
| NC(O)=C1CC(=O)N=N1 | NC(=O)c1cc(O)[nH]n1 | -114.5 | -116.9 |